Conformers, computed (gas phase, atoms numbered as in the SMILES, hydrogens last, ±0.004 eV)

C=C(CO/C=C/P(C)C)c1ccc(Cl)cc1

conformer,shape,ΔE (eV)
1,C1-C2-C3-O4 -142°; C2-C3-O4-C5 69°; C3-O4-C5-C6 3°; C5-C6-P7-C8 130°; C1-C2-C10-C11 33°,0.000
2,C1-C2-C3-O4 -127°; C2-C3-O4-C5 -177°; C3-O4-C5-C6 -1°; C5-C6-P7-C8 132°; C1-C2-C10-C11 -152°,0.001
3,C1-C2-C3-O4 -8°; C2-C3-O4-C5 170°; C3-O4-C5-C6 170°; C5-C6-P7-C8 -130°; C1-C2-C10-C11 -152°,0.103
4,C1-C2-C3-O4 4°; C2-C3-O4-C5 -173°; C3-O4-C5-C6 -170°; C5-C6-P7-C8 -131°; C1-C2-C10-C11 -138°,0.103

C=C(CO/C=C\P(C)C)c1ccc(Cl)cc1

conformer,shape,ΔE (eV)
1,C1-C2-C3-O4 -125°; C2-C3-O4-C5 71°; C3-O4-C5-C6 -166°; C5-C6-P7-C8 59°; C1-C2-C10-C11 -145°,0.000
2,C1-C2-C3-O4 -115°; C2-C3-O4-C5 65°; C3-O4-C5-C6 -162°; C5-C6-P7-C8 -176°; C1-C2-C10-C11 -40°,0.003
3,C1-C2-C3-O4 134°; C2-C3-O4-C5 -179°; C3-O4-C5-C6 -141°; C5-C6-P7-C8 -164°; C1-C2-C10-C11 -29°,0.031
4,C1-C2-C3-O4 -128°; C2-C3-O4-C5 -166°; C3-O4-C5-C6 178°; C5-C6-P7-C8 -60°; C1-C2-C10-C11 -147°,0.036
5,C1-C2-C3-O4 -113°; C2-C3-O4-C5 -88°; C3-O4-C5-C6 147°; C5-C6-P7-C8 172°; C1-C2-C10-C11 -126°,0.071

C=C(CO/C=C/P(C)C)c1ccco1

conformer,shape,ΔE (eV)
1,C1-C2-C3-O4 -117°; C2-C3-O4-C5 -180°; C3-O4-C5-C6 0°; C5-C6-P7-C8 -131°; C1-C2-C10-C11 178°,0.000
2,C1-C2-C3-O4 -7°; C2-C3-O4-C5 -81°; C3-O4-C5-C6 5°; C5-C6-P7-C8 130°; C1-C2-C10-C11 179°,0.015
3,C1-C2-C3-O4 -135°; C2-C3-O4-C5 71°; C3-O4-C5-C6 4°; C5-C6-P7-C8 11°; C1-C2-C10-C11 -177°,0.088
4,C1-C2-C3-O4 -119°; C2-C3-O4-C5 -177°; C3-O4-C5-C6 -178°; C5-C6-P7-C8 132°; C1-C2-C10-C11 178°,0.089
5,C1-C2-C3-O4 -117°; C2-C3-O4-C5 -179°; C3-O4-C5-C6 0°; C5-C6-P7-C8 -50°; C1-C2-C10-C11 178°,0.145

C=C(CO/C=C\P(C)C)c1ccco1

conformer,shape,ΔE (eV)
1,C1-C2-C3-O4 -129°; C2-C3-O4-C5 60°; C3-O4-C5-C6 -164°; C5-C6-P7-C8 -72°; C1-C2-C10-C11 175°,0.000
2,C1-C2-C3-O4 -122°; C2-C3-O4-C5 178°; C3-O4-C5-C6 154°; C5-C6-P7-C8 168°; C1-C2-C10-C11 177°,0.028
3,C1-C2-C3-O4 -119°; C2-C3-O4-C5 -165°; C3-O4-C5-C6 -176°; C5-C6-P7-C8 -164°; C1-C2-C10-C11 180°,0.045
4,C1-C2-C3-O4 4°; C2-C3-O4-C5 -178°; C3-O4-C5-C6 -164°; C5-C6-P7-C8 161°; C1-C2-C10-C11 179°,0.075

C=C(CO/C=C/P(C)C)c1cccs1

conformer,shape,ΔE (eV)
1,C1-C2-C3-O4 -11°; C2-C3-O4-C5 -80°; C3-O4-C5-C6 5°; C5-C6-P7-C8 -130°; C1-C2-C10-C11 -31°,0.000
2,C1-C2-C3-O4 -138°; C2-C3-O4-C5 70°; C3-O4-C5-C6 2°; C5-C6-P7-C8 127°; C1-C2-C10-C11 28°,0.029
3,C1-C2-C3-O4 -123°; C2-C3-O4-C5 67°; C3-O4-C5-C6 -167°; C5-C6-P7-C8 -128°; C1-C2-C10-C11 24°,0.067
4,C1-C2-C3-O4 3°; C2-C3-O4-C5 179°; C3-O4-C5-C6 0°; C5-C6-P7-C8 -114°; C1-C2-C10-C11 28°,0.084

C=C(CO/C=C\P(C)C)c1cccs1

conformer,shape,ΔE (eV)
1,C1-C2-C3-O4 -117°; C2-C3-O4-C5 176°; C3-O4-C5-C6 152°; C5-C6-P7-C8 168°; C1-C2-C10-C11 174°,0.000
2,C1-C2-C3-O4 120°; C2-C3-O4-C5 -68°; C3-O4-C5-C6 164°; C5-C6-P7-C8 -153°; C1-C2-C10-C11 -35°,0.012
3,C1-C2-C3-O4 -6°; C2-C3-O4-C5 -80°; C3-O4-C5-C6 158°; C5-C6-P7-C8 170°; C1-C2-C10-C11 -31°,0.018
4,C1-C2-C3-O4 108°; C2-C3-O4-C5 96°; C3-O4-C5-C6 -159°; C5-C6-P7-C8 160°; C1-C2-C10-C11 -41°,0.073